## Geometry, calculated (isolated molecules, Å, at the energy minimum)

### C[C@H](O)/C=C\C(=O)P(C)C, C7H13O2P

23
C7H13O2P
C 1.357 -3.340 -0.133
C 1.033 -1.918 -0.532
O 1.705 -1.656 -1.753
C 1.465 -0.940 0.536
C 1.100 0.348 0.612
C 0.196 1.010 -0.353
O 0.059 0.621 -1.506
P -0.658 2.539 0.247
C -1.533 1.824 1.701
C -2.002 2.603 -0.988
H 1.030 -4.028 -0.909
H 2.434 -3.450 -0.005
H 0.864 -3.600 0.803
H -0.047 -1.814 -0.681
H 1.347 -0.813 -2.062
H 2.134 -1.322 1.301
H 1.453 0.958 1.435
H -2.202 2.583 2.104
H -0.815 1.565 2.477
H -2.113 0.941 1.439
H -1.575 2.831 -1.962
H -2.693 3.400 -0.717
H -2.537 1.657 -1.054

Rotational constants (GHz): 2.379, 0.562, 0.507

### C[C@H](O)/C=C\C(=O)S(C)(=O)=O, C6H10O4S

21
C6H10O4S
C 0.403 0.034 3.027
C 0.474 0.756 1.694
O -0.764 0.567 1.039
C 1.622 0.238 0.878
C 1.516 -0.503 -0.224
C 0.238 -0.927 -0.854
O -0.286 -2.000 -0.776
S -0.406 0.254 -2.131
C -1.935 -0.488 -2.593
O -0.681 1.539 -1.536
O 0.522 0.175 -3.221
H -0.392 0.460 3.634
H 0.192 -1.020 2.857
H 1.345 0.121 3.566
H 0.643 1.823 1.873
H -0.829 1.207 0.317
H 2.614 0.460 1.254
H 2.398 -0.859 -0.740
H -2.348 0.168 -3.356
H -1.745 -1.480 -2.987
H -2.581 -0.526 -1.721

Rotational constants (GHz): 1.821, 0.654, 0.635

### C[C@H](O)/C=C\C(=O)c1ccc(C(F)(F)F)cc1, C12H11F3O2

28
C12H11F3O2
C -2.288 1.257 -4.155
C -2.148 0.979 -2.676
O -3.369 1.348 -2.055
C -1.005 1.764 -2.077
C -0.404 1.502 -0.908
C -0.818 0.400 -0.012
O -1.971 -0.007 0.015
C 0.205 -0.208 0.890
C 1.573 -0.029 0.681
C 2.494 -0.638 1.522
C 2.044 -1.419 2.580
C 3.049 -2.027 3.517
F 2.551 -3.076 4.176
F 4.142 -2.441 2.868
F 3.455 -1.140 4.436
C 0.682 -1.605 2.799
C -0.234 -1.004 1.949
H -2.507 2.312 -4.316
H -3.104 0.669 -4.568
H -1.369 1.005 -4.683
H -1.964 -0.087 -2.518
H -3.306 1.009 -1.154
H -0.654 2.619 -2.646
H 0.417 2.125 -0.579
H 1.925 0.565 -0.150
H 3.553 -0.513 1.355
H 0.346 -2.218 3.621
H -1.296 -1.142 2.089

Rotational constants (GHz): 1.632, 0.157, 0.151

### C[C@H](O)/C=C/C(=O)c1ccc(Cl)cc1, C11H11ClO2

25
C11H11ClO2
C -0.527 2.522 -3.268
C -1.496 2.114 -2.173
O -1.359 3.067 -1.132
C -1.228 0.712 -1.720
C -0.714 0.382 -0.532
C -0.489 -1.043 -0.184
O -0.969 -1.943 -0.851
C 0.341 -1.363 1.016
C 0.307 -2.670 1.508
C 1.071 -3.034 2.604
C 1.887 -2.081 3.205
Cl 2.851 -2.530 4.567
C 1.945 -0.779 2.731
C 1.164 -0.423 1.637
H -0.579 1.827 -4.105
H 0.487 2.520 -2.874
H -0.768 3.521 -3.622
H -2.515 2.147 -2.575
H -2.027 2.884 -0.467
H -1.460 -0.083 -2.421
H -0.460 1.154 0.179
H -0.326 -3.390 1.012
H 1.046 -4.041 2.992
H 2.593 -0.060 3.208
H 1.224 0.589 1.264

Rotational constants (GHz): 1.626, 0.215, 0.196